**Bond dissociation enthalpy by substituent, computed (gas phase, 298.15 K, machine-learned potential, ±0.5 kcal/mol)**

substituent,molecule,product,bond dissociation enthalpy (kcal/mol)
dimethylphosphino,CSCOC(=O)OCP(C)C,CSC[O] + CP(C)CO[C]=O,98.1
2-furyl,CSCOC(=O)OCc1ccco1,CSC[O] + O=[C]OCc1ccco1,98.6
phenoxy,CSCOC(=O)OCOc1ccccc1,CSC[O] + O=[C]OCOc1ccccc1,98.6
H,COC(=O)OCSC,CO[C]=O + CSC[O],98.8
2-thienyl,CSCOC(=O)OCc1cccs1,CSC[O] + O=[C]OCc1cccs1,99.7
bromo,CSCOC(=O)OCBr,CSC[O] + O=[C]OCBr,100.2
chloromethyl,CSCOC(=O)OCCCl,CSC[O] + O=[C]OCCCl,100.4
difluoromethyl,CSCOC(=O)OCC(F)F,CSC[O] + O=[C]OCC(F)F,101.4

substituent,molecule,product,bond dissociation enthalpy (kcal/mol)
isopropyl,C#CCC(=N)OCC(C)C,C#C[CH]C(=N)OCC(C)C + [H],85.5
H,C#CCC(=N)OC,C#C[CH]C(=N)OC + [H],85.5
4-nitrophenyl,C#CCC(=N)OCc1ccc([N+](=O)[O-])cc1,C#C[CH]C(=N)OCc1ccc([N+](=O)[O-])cc1 + [H],85.6
nitro,C#CCC(=N)OC[N+](=O)[O-],C#C[CH]C(=N)OC[N+](=O)[O-] + [H],85.7
carbamoyl,C#CCC(=N)OCC(N)=O,C#C[CH]C(=N)OCC(N)=O + [H],85.7
hydroxymethyl,C#CCC(=N)OCCO,C#C[CH]C(=N)OCCO + [H],85.7

substituent,molecule,product,bond dissociation enthalpy (kcal/mol)
2-furyl,COC(CS(C)(=O)=O)(OC)c1ccco1,C[O] + CO[C](CS(C)(=O)=O)c1ccco1,72.5
methylthio,COC(CS(C)(=O)=O)(OC)SC,C[O] + CO[C](CS(C)(=O)=O)SC,81.1
fluoromethyl,COC(CF)(CS(C)(=O)=O)OC,C[O] + CO[C](CF)CS(C)(=O)=O,83.1
methoxymethyl,COCC(CS(C)(=O)=O)(OC)OC,COC[C](CS(C)(=O)=O)OC + C[O],85.6
allyl,C=CCC(CS(C)(=O)=O)(OC)OC,C=CC[C](CS(C)(=O)=O)OC + C[O],86.3
H,COC(CS(C)(=O)=O)OC,C[O] + CO[CH]CS(C)(=O)=O,86.4
hydroxy,COC(O)(CS(C)(=O)=O)OC,C[O] + CO[C](O)CS(C)(=O)=O,91.2